Enthalpies of isomers (calculated, isolated molecules, 298.15 K, machine-learned potential, ±0.3 kcal/mol)

C12H16N4S

isomer	ΔH relative to the lowest isomer listed (kcal/mol)
N[C@H]1CCCC[C@@H](/C=C/C#Cc2nnsn2)C1	0.7
N[C@H]1CCCC[C@H](/C=C/C#Cc2nnsn2)C1	0.6
N[C@H]1CCCC[C@@H](/C=C\C#Cc2nnsn2)C1	0.1
N[C@H]1CCCC[C@H](/C=C\C#Cc2nnsn2)C1	0.0

C10H9NO3

isomer	ΔH relative to the lowest isomer listed (kcal/mol)
O=C[C@H](/C=C\c1ccncc1)C(=O)O	0.9
O=C[C@H](/C=C/c1ccncc1)C(=O)O	0.0